Conformers, calculated (isolated molecules, atoms numbered as in the SMILES, hydrogens last, from a machine-learned potential, ±0.4 kJ/mol)

CC(C)[C@@H]1NC[C@H]2CCCC[C@@H]2S1:

| conformer | shape | relative energy (kJ/mol) |
| --- | --- | --- |
| 1 | C1-C2-C4-N5 -68°; C2 on C4 equatorial; C8 on C7 equatorial; C11 on C12 equatorial; C6 on C7 equatorial; S13 on C12 equatorial | 0.00 |
| 2 | C1-C2-C4-N5 64°; C2 on C4 equatorial; C8 on C7 equatorial; C11 on C12 equatorial; C6 on C7 equatorial; S13 on C12 equatorial | 1.01 |
| 3 | C1-C2-C4-N5 63°; C2 on C4 equatorial; C8 on C7 equatorial; C11 on C12 equatorial; C6 on C7 equatorial; S13 on C12 equatorial | 11.09 |
| 4 | C1-C2-C4-N5 -179°; C2 on C4 equatorial; C8 on C7 equatorial; C11 on C12 equatorial; C6 on C7 equatorial; S13 on C12 equatorial | 12.26 |
| 5 | C1-C2-C4-N5 -68° | 26.46 |

CC(C)[C@@H]1NC[C@@H]2NC[C@H]([N+](=O)[O-])CC[C@@]21Oc1ccccc1:

| conformer | shape | relative energy (kJ/mol) |
| --- | --- | --- |
| 1 | C1-C2-C4-N5 -84°; C9-C10-N11-O12 51°; C15-C16-O17-C18 -171°; C16-O17-C18-C19 91° | 0.00 |
| 2 | C1-C2-C4-N5 -86°; C9-C10-N11-O12 52°; C15-C16-O17-C18 -170°; C16-O17-C18-C19 -22° | 2.82 |
| 3 | C1-C2-C4-N5 -157°; C9-C10-N11-O12 126°; C15-C16-O17-C18 -49°; C16-O17-C18-C19 155° | 8.77 |
| 4 | C1-C2-C4-N5 -175°; C9-C10-N11-O12 121°; C15-C16-O17-C18 170°; C16-O17-C18-C19 10° | 9.10 |
| 5 | C1-C2-C4-N5 -177°; C9-C10-N11-O12 -78°; C15-C16-O17-C18 61°; C16-O17-C18-C19 -98° | 14.73 |

CC(C)[C@@H]1NC[C@H]2NC[C@@H]([N+](=O)[O-])CC[C@@]21Oc1ccccc1:

| conformer | shape | relative energy (kJ/mol) |
| --- | --- | --- |
| 1 | C1-C2-C4-N5 -67°; C9-C10-N11-O12 91°; C15-C16-O17-C18 -72°; C16-O17-C18-C19 86° | 0.00 |
| 2 | C1-C2-C4-N5 -70°; C9-C10-N11-O12 89°; C15-C16-O17-C18 -59°; C16-O17-C18-C19 168° | 0.75 |
| 3 | C1-C2-C4-N5 -153°; C9-C10-N11-O12 88°; C15-C16-O17-C18 -62°; C16-O17-C18-C19 -8° | 9.69 |
| 4 | C1-C2-C4-N5 45°; C9-C10-N11-O12 -134°; C15-C16-O17-C18 -81°; C16-O17-C18-C19 72° | 19.98 |

CC(C)[C@@H]1NCC[C@H]1S(=O)(=O)N[C@@H]1CCCS1:

| conformer | shape | relative energy (kJ/mol) |
| --- | --- | --- |
| 1 | C1-C2-C4-N5 -69°; C7-C8-S9-O10 176°; C8-S9-N12-C13 -66°; S9-N12-C13-C14 -150° | 0.00 |
| 2 | C1-C2-C4-N5 -47°; C7-C8-S9-O10 -64°; C8-S9-N12-C13 -111°; S9-N12-C13-C14 -83° | 2.00 |
| 3 | C1-C2-C4-N5 -53°; C7-C8-S9-O10 -50°; C8-S9-N12-C13 -116°; S9-N12-C13-C14 -78° | 2.36 |
| 4 | C1-C2-C4-N5 66°; C7-C8-S9-O10 176°; C8-S9-N12-C13 -67°; S9-N12-C13-C14 -150° | 3.14 |
| 5 | C1-C2-C4-N5 -67°; C7-C8-S9-O10 -69°; C8-S9-N12-C13 96°; S9-N12-C13-C14 -157° | 6.05 |

CC(C)[C@@H]1NCC[C@H]1S(=O)(=O)N[C@H]1CCCS1:

| conformer | shape | relative energy (kJ/mol) |
| --- | --- | --- |
| 1 | C1-C2-C4-N5 -173°; C7-C8-S9-O10 -63°; C8-S9-N12-C13 94°; S9-N12-C13-C14 84° | 0.00 |
| 2 | C1-C2-C4-N5 -51°; C7-C8-S9-O10 56°; C8-S9-N12-C13 114°; S9-N12-C13-C14 81° | 3.54 |
| 3 | C1-C2-C4-N5 66°; C7-C8-S9-O10 -71°; C8-S9-N12-C13 98°; S9-N12-C13-C14 77° | 6.22 |
| 4 | C1-C2-C4-N5 -56°; C7-C8-S9-O10 -71°; C8-S9-N12-C13 101°; S9-N12-C13-C14 79° | 6.46 |
| 5 | C1-C2-C4-N5 -178°; C7-C8-S9-O10 -179°; C8-S9-N12-C13 114°; S9-N12-C13-C14 78° | 7.77 |

CC(C)[C@@H]1NCC[C@@H]2NCC[C@@]21S(=O)(=O)c1nn[nH]n1:

| conformer | shape | relative energy (kJ/mol) |
| --- | --- | --- |
| 1 | C1-C2-C4-N5 61°; C11-C12-S13-O14 -47°; C12-S13-C16-N17 -81°; C2 on C4 equatorial; N9 on C8 equatorial; C11 on C12 axial; S13 on C12 equatorial | 0.00 |
| 2 | C1-C2-C4-N5 -64°; C11-C12-S13-O14 -40°; C12-S13-C16-N17 89°; C2 on C4 equatorial; N9 on C8 equatorial; C11 on C12 axial; S13 on C12 equatorial | 0.85 |
| 3 | C1-C2-C4-N5 -61°; C11-C12-S13-O14 -166°; C12-S13-C16-N17 74°; C2 on C4 equatorial; N9 on C8 equatorial; C11 on C12 axial; S13 on C12 equatorial; hydrogen bond N9-H···O15 2.13 Å | 1.77 |
| 4 | C1-C2-C4-N5 -62°; C11-C12-S13-O14 -46°; C12-S13-C16-N17 -82°; C2 on C4 equatorial; N9 on C8 equatorial; C11 on C12 axial; S13 on C12 equatorial | 8.77 |